Cube of single atoms of Cl, Na and O, Na5Cl7O7, computed

Start (Å):
O 0.11 0.07 0.01
O 2.10 -0.01 -0.01
O 4.37 0.09 0.00
O 4.62 1.97 -0.03
Cl 4.60 3.99 0.04
Na 2.88 4.49 0.01
Cl 0.89 4.54 0.06
Cl 0.13 3.02 -0.00
Na 0.03 -0.03 3.30
O 3.21 0.16 4.50
Cl 4.52 0.67 4.53
O 4.55 2.85 4.58
Na 4.06 4.55 4.50
Cl 2.04 4.66 4.66
Na 0.06 4.37 4.57
O -0.01 2.08 4.63
Cl 4.54 -0.03 2.25
Na 4.54 4.50 2.32
Cl -0.08 4.64 2.27

Relaxed: Na5Cl7O5 and O2
Energy released: 2739 kJ/mol, ±2%

Relaxed positions (Å):
O (0.98, -0.30, 1.79); O (1.14, -0.10, 0.61); O (3.77, 1.04, -1.75); O (2.61, 1.37, -1.75); Cl (3.97, 4.35, -0.46); Na (1.59, 3.61, -0.35); Cl (-0.93, 3.92, -2.00); Cl (-0.73, 1.95, -1.80); Na (1.32, 1.72, 3.56); O (4.58, -0.36, 6.23); Cl (5.53, 0.71, 5.93); O (5.22, 2.04, 6.49); Na (3.55, 3.47, 5.49); Cl (3.54, 5.64, 3.98); Na (1.02, 4.95, 3.85); O (1.37, 3.21, 5.19); Cl (3.94, 1.84, 3.32); Na (4.43, 4.12, 2.04); Cl (0.23, 3.40, 1.81)

Heated to 2200 K, 1.5 ps at each temperature: Na5Cl4O, ClO2, 2 O2 (oxygen) and Cl2